Geometry of CCO[C@@H]1CCC[C@@H](OCn2nc(O)nc2N(C)C)[C@H]1NO, C13H25N5O4 (computed, gas phase, Å, at the energy minimum)

Rotational constants (GHz): 0.380, 0.243, 0.191

47
CCO[C@@H]1CCC[C@@H](OCn2nc(O)nc2N(C)C)[C@H]1NO
O 0.5979 1.4184 1.5186
H -4.7206 0.8223 0.3232
O -1.9488 -3.3070 0.5351
H 0.7155 -2.3889 -2.8352
N -1.0751 -0.2714 1.7665
C 1.6299 -0.1155 -1.7698
H -1.0889 -3.7282 0.6326
N -0.7065 -1.5661 1.4593
H 0.5387 -0.0391 2.9725
N -3.0695 1.0805 1.6344
C 3.6655 0.6364 -0.4935
H 0.0302 2.4510 -0.4416
H 1.5631 -0.3290 0.9604
H 3.8618 -0.3712 -0.1217
H 3.6107 -0.0258 -2.5551
H 2.6336 2.4137 0.1812
C 1.4293 0.6926 0.5969
C -2.3713 -0.0883 1.4207
N -2.8800 -1.2040 0.9186
H -4.9915 1.8383 1.7590
H -0.3848 2.2782 -2.9220
H -2.6175 2.2366 -0.0908
C -2.5277 2.2828 1.0003
H 1.0977 -3.5977 -0.0515
N 0.4224 1.9509 -1.2332
H -4.8806 0.0737 1.9156
H 2.8614 1.5477 -2.2702
H 1.9971 -4.0708 -1.4917
C 0.7670 -2.3270 -1.7422
H -0.6739 1.2757 3.0620
C -4.5004 0.9416 1.3878
O -0.6981 1.8307 -2.1334
C 2.7777 1.3801 0.5023
H 0.2588 -4.3861 -1.4110
C -0.1282 0.6065 2.4008
C 1.0444 -3.6818 -1.1377
C 2.9951 0.5456 -1.8604
H -0.1919 -1.9421 -1.3848
H -3.0897 3.1392 1.3660
O 1.8263 -1.4635 -1.3690
H -1.4835 2.4205 1.2604
H 1.1387 -0.0932 -2.7495
H 3.2346 1.4013 1.4921
C 0.7301 0.6015 -0.7590
H 4.6280 1.1406 -0.5821
C -1.8272 -2.0487 0.9756
H -0.1998 0.0392 -0.6367